Isomers (computed, isolated molecules, 298.15 K, ±0.009 eV)

C11H10N2O

{"isomer": "C#CCC(=O)/N=C/c1ccc(N)cc1", "relative_enthalpy_ev": 0.000}
{"isomer": "C#CCC(=O)/N=C\\c1ccc(N)cc1", "relative_enthalpy_ev": 0.123}

C7H11Cl

{"isomer": "C[C@@H]1C[C@H]2C[C@@]2(Cl)C1", "relative_enthalpy_ev": 0.000}
{"isomer": "C[C@@H]1C[C@@H]2C[C@]2(Cl)C1", "relative_enthalpy_ev": 0.121}